**Electron affinities of radicals (computed, gas phase, 298.15 K, machine-learned potential, ±0.6 kcal/mol)**

{"radical": "[NH]Cc1cc(S)cc(C(F)(F)F)c1", "anion": "[NH-]Cc1cc(S)cc(C(F)(F)F)c1", "electron_affinity_kcal_per_mol": 32.9}
{"radical": "NCc1cc([S])cc(C(F)(F)F)c1", "anion": "NCc1cc([S-])cc(C(F)(F)F)c1", "electron_affinity_kcal_per_mol": 64.8}
{"radical": "[NH]Cc1cc(S)cc(C2CC2)c1", "anion": "[NH-]Cc1cc(S)cc(C2CC2)c1", "electron_affinity_kcal_per_mol": 26.8}
{"radical": "NCc1cc([S])cc(C2CC2)c1", "anion": "NCc1cc([S-])cc(C2CC2)c1", "electron_affinity_kcal_per_mol": 56.0}
{"radical": "[NH]Cc1cc([N+](=O)[O-])cc(C(F)(F)F)c1", "anion": "[NH-]Cc1cc([N+](=O)[O-])cc(C(F)(F)F)c1", "electron_affinity_kcal_per_mol": 41.2}
{"radical": "[NH]c1cc(Br)cc(C=O)c1", "anion": "[NH-]c1cc(Br)cc(C=O)c1", "electron_affinity_kcal_per_mol": 56.4}